## Conformers of O=C(c1cccnc1)c1nc[nH]c1COc1cnsc1F (calculated, gas phase, atoms numbered as in the SMILES, hydrogens last, from a machine-learned potential, ±0.4 kJ/mol)

conformer: shape, ΔE (kJ/mol)
- 1: O1-C2-C3-C4 17°; O1-C2-C9-N10 -172°; N12-C13-C14-O15 -5°; C13-C14-O15-C16 -179°; C14-O15-C16-C17 2°, 0.0
- 2: O1-C2-C3-C4 -20°; O1-C2-C9-N10 161°; N12-C13-C14-O15 -47°; C13-C14-O15-C16 -68°; C14-O15-C16-C17 -14°, 0.2
- 3: O1-C2-C3-C4 158°; O1-C2-C9-N10 166°; N12-C13-C14-O15 -47°; C13-C14-O15-C16 -69°; C14-O15-C16-C17 -13°, 0.9
- 4: O1-C2-C3-C4 -161°; O1-C2-C9-N10 -170°; N12-C13-C14-O15 -33°; C13-C14-O15-C16 -72°; C14-O15-C16-C17 -7°, 1.9
- 5: O1-C2-C3-C4 -17°; O1-C2-C9-N10 172°; N12-C13-C14-O15 6°; C13-C14-O15-C16 -180°; C14-O15-C16-C17 179°, 3.3